**Conformers (computed, gas phase, atoms numbered as in the SMILES, hydrogens last, machine-learned potential, ±0.1 kcal/mol)**

**F[C@H]1CC[C@@H](c2ccncc2)C1**

{"conformer": "1", "shape": "C4-C5-C6-C7 -113°", "relative_energy_kcal_per_mol": 0.00}
{"conformer": "2", "shape": "C4-C5-C6-C7 170°", "relative_energy_kcal_per_mol": 1.42}
{"conformer": "3", "shape": "C4-C5-C6-C7 53°", "relative_energy_kcal_per_mol": 2.29}
{"conformer": "4", "shape": "C4-C5-C6-C7 -49°", "relative_energy_kcal_per_mol": 2.60}

**C/C=C/c1cccc(N)c1**

{"conformer": "1", "shape": "C2-C3-C4-C5 169°; C7-C8-N9-H19 -157°", "relative_energy_kcal_per_mol": 0.00}
{"conformer": "2", "shape": "C2-C3-C4-C5 -10°; C7-C8-N9-H19 -156°", "relative_energy_kcal_per_mol": 0.01}

**CN(/C=C/S(C)(=O)=O)CCO**

{"conformer": "1", "shape": "C1-N2-C3-C4 -3°; C3-C4-S5-C6 -112°; C1-N2-C9-C10 -81°; N2-C9-C10-O11 64°; C9-C10-O11-H24 -178°", "relative_energy_kcal_per_mol": 0.00}
{"conformer": "2", "shape": "C1-N2-C3-C4 172°; C3-C4-S5-C6 -108°; C1-N2-C9-C10 -92°; N2-C9-C10-O11 67°; C9-C10-O11-H24 -169°", "relative_energy_kcal_per_mol": 0.02}
{"conformer": "3", "shape": "C1-N2-C3-C4 2°; C3-C4-S5-C6 -109°; C1-N2-C9-C10 88°; N2-C9-C10-O11 -61°; C9-C10-O11-H24 87°", "relative_energy_kcal_per_mol": 0.42}
{"conformer": "4", "shape": "C1-N2-C3-C4 4°; C3-C4-S5-C6 -108°; C1-N2-C9-C10 75°; N2-C9-C10-O11 -177°; C9-C10-O11-H24 -175°", "relative_energy_kcal_per_mol": 0.81}

**CN(/C=C\S(C)(=O)=O)CCO**

{"conformer": "1", "shape": "C1-N2-C3-C4 18°; C3-C4-S5-C6 143°; C1-N2-C9-C10 -73°; N2-C9-C10-O11 -56°; C9-C10-O11-H24 77°; hydrogen bond O11-H···O8 2.03 Å", "relative_energy_kcal_per_mol": 0.00}
{"conformer": "2", "shape": "C1-N2-C3-C4 -23°; C3-C4-S5-C6 -143°; C1-N2-C9-C10 98°; N2-C9-C10-O11 -56°; C9-C10-O11-H24 71°; hydrogen bond O11-H···O7 2.06 Å", "relative_energy_kcal_per_mol": 1.37}
{"conformer": "3", "shape": "C1-N2-C3-C4 177°; C3-C4-S5-C6 -92°; C1-N2-C9-C10 -82°; N2-C9-C10-O11 -64°; C9-C10-O11-H24 -54°; hydrogen bond O11-H···O7 1.90 Å", "relative_energy_kcal_per_mol": 1.49}
{"conformer": "4", "shape": "C1-N2-C3-C4 171°; C3-C4-S5-C6 -178°; C1-N2-C9-C10 -80°; N2-C9-C10-O11 -163°; C9-C10-O11-H24 74°; hydrogen bond O11-H···O7 2.11 Å", "relative_energy_kcal_per_mol": 1.75}
{"conformer": "5", "shape": "C1-N2-C3-C4 177°; C3-C4-S5-C6 86°; C1-N2-C9-C10 -85°; N2-C9-C10-O11 71°; C9-C10-O11-H24 -176°", "relative_energy_kcal_per_mol": 3.11}

**O=C(Cc1ccccc1)O/N=C/c1ccccc1**

{"conformer": "1", "shape": "O1-C2-C3-C4 105°; C2-C3-C4-C5 -48°; O1-C2-O10-N11 179°; C2-O10-N11-C12 177°; N11-C12-C13-C14 -170°", "relative_energy_kcal_per_mol": 0.00}
{"conformer": "2", "shape": "O1-C2-C3-C4 -104°; C2-C3-C4-C5 -122°; O1-C2-O10-N11 -178°; C2-O10-N11-C12 -169°; N11-C12-C13-C14 -176°", "relative_energy_kcal_per_mol": 0.06}
{"conformer": "3", "shape": "O1-C2-C3-C4 -104°; C2-C3-C4-C5 -121°; O1-C2-O10-N11 -177°; C2-O10-N11-C12 -168°; N11-C12-C13-C14 5°", "relative_energy_kcal_per_mol": 0.07}
{"conformer": "4", "shape": "O1-C2-C3-C4 93°; C2-C3-C4-C5 -62°; O1-C2-O10-N11 -3°; C2-O10-N11-C12 -177°; N11-C12-C13-C14 -178°", "relative_energy_kcal_per_mol": 0.14}
{"conformer": "5", "shape": "O1-C2-C3-C4 -86°; C2-C3-C4-C5 -106°; O1-C2-O10-N11 3°; C2-O10-N11-C12 -176°; N11-C12-C13-C14 -179°", "relative_energy_kcal_per_mol": 0.16}

**C1CC[C@H]2CCCN[C@H]2[C@@H](C[C@@H]2CC[C@H]3CCC[C@@H]3C2)CC1**

{"conformer": "1", "shape": "C9-C10-C11-C12 -168°; C10-C11-C12-C13 -178°; C3 on C4 equatorial; C10 on C9 axial; C11 on C12 equatorial; C16 on C15 equatorial; C18 on C19 equatorial", "relative_energy_kcal_per_mol": 0.00}
{"conformer": "2", "shape": "C9-C10-C11-C12 -171°; C10-C11-C12-C13 -180°; C3 on C4 equatorial; C10 on C9 axial; C11 on C12 equatorial; C16 on C15 equatorial; C18 on C19 equatorial", "relative_energy_kcal_per_mol": 0.18}
{"conformer": "3", "shape": "C9-C10-C11-C12 -169°; C10-C11-C12-C13 -180°", "relative_energy_kcal_per_mol": 1.89}
{"conformer": "4", "shape": "C9-C10-C11-C12 -75°; C10-C11-C12-C13 -69°", "relative_energy_kcal_per_mol": 2.84}
{"conformer": "5", "shape": "C9-C10-C11-C12 -164°; C10-C11-C12-C13 44°; C3 on C4 equatorial; C10 on C9 axial; C11 on C12 equatorial; C16 on C15 equatorial; C18 on C19 equatorial", "relative_energy_kcal_per_mol": 3.57}